## Deprotonation enthalpies (calculated, gas phase, 298.15 K, ±0.6 kcal/mol)

### COC(=O)COc1cccc(C(F)(F)F)c1

ion formed	atom	deprotonation enthalpy (kcal/mol)
COC(=O)[CH-]Oc1cccc(C(F)(F)F)c1	C	357.2

### C=C(C(N)=O)C1CO1

ion formed	atom	deprotonation enthalpy (kcal/mol)
C=C(C([NH-])=O)C1CO1	N	352.4

### c1ccc(COC2NC3(Nc4conn4)CCC3O2)nc1

ion formed	atom	deprotonation enthalpy (kcal/mol)
c1ccc(COC2NC3([N-]c4conn4)CCC3O2)nc1	N	347.8
c1ccc(COC2[N-]C3(Nc4conn4)CCC3O2)nc1	N	356.3